Geometry (computed, gas phase, Å, at the energy minimum)

C/C(C#N)=C/CN, C5H8N2

Rotational constants (GHz): 3.834, 1.766, 1.296

15
C5H8N2
C -0.7702 1.4384 -0.8489
C 0.2746 0.4498 -0.8273
C -0.2676 -0.1475 1.5619
N -1.6080 2.2369 -0.9080
H -1.2437 -1.4209 2.8305
H 1.2699 -1.0232 0.2585
C 0.4927 -0.2685 0.2824
H -1.0054 0.6557 1.4840
H 0.4084 0.0232 -2.9241
N -0.8334 -1.4520 1.9073
H -1.5792 -1.6841 1.2642
C 1.0612 0.2984 -2.0969
H 0.4313 0.1269 2.3541
H 1.8212 -0.4693 -1.9761
H 1.5481 1.2361 -2.3615

C/C(C#N)=C\CN, C5H8N2

Rotational constants (GHz): 5.381, 1.380, 1.175

15
C5H8N2
C -0.7619 -0.5892 1.6396
C 0.9693 -0.6273 -0.9937
H -0.5489 -0.7502 -2.3557
H 2.0570 -0.5714 -1.0489
C -0.3063 0.5941 0.8342
H -1.8470 -0.5837 1.7328
H -0.3496 -0.5386 2.6467
H 0.7578 0.0233 -2.9250
C 0.4491 0.5805 -0.2758
H -0.4556 -1.5268 1.1881
H 0.7316 -1.5396 -0.4527
N -1.1040 2.8831 1.7670
C -0.7384 1.8718 1.3355
N 0.4628 -0.7620 -2.3595
H 0.6841 1.5358 -0.7327

C/C(C#N)=C\Cl, C4H4ClN

Rotational constants (GHz): 7.336, 1.519, 1.268

10
C4H4ClN
C 0.2404 0.0814 -0.0880
C -0.7438 -0.8992 0.4689
H -0.3949 -1.2735 1.4302
N 2.6484 -0.8039 -0.4681
H -1.7161 -0.4353 0.5989
H 0.7615 2.0089 -0.8062
C 1.5787 -0.3897 -0.3060
H -0.8415 -1.7515 -0.2018
Cl -1.5323 2.1036 -0.2214
C -0.0006 1.3592 -0.4067

C/C(C#N)=C\c1ccc(N)cc1, C10H10N2

Rotational constants (GHz): 3.154, 0.417, 0.376

22
C10H10N2
C -0.2268 0.2674 0.4851
H 1.4724 3.2096 0.2365
C 0.4218 1.4506 0.8588
H 0.5047 1.6969 1.9094
C -0.9318 -1.9288 1.5148
H 0.2896 -2.4456 -0.1700
C -0.3456 -0.0006 -0.8835
H 2.1049 3.4955 -2.0810
C -1.5345 -2.5375 2.6665
C 0.9705 2.3052 -0.0815
H -0.8915 -0.8699 -1.2186
C 0.8679 2.0149 -1.4447
C 0.1891 0.8567 -1.8315
C -0.7776 -0.5889 1.5332
H -0.1575 -3.8077 0.8667
H -1.3436 -3.1210 -0.2315
H 1.5604 2.4890 -3.2940
N 1.3600 2.8990 -2.3980
C -0.5095 -2.8766 0.4273
H -1.0728 -0.0784 2.4427
N -2.0197 -3.0655 3.5777
H 0.0697 0.6357 -2.8843

C/C(C#N)=C/c1cccs1, C8H7NS

Rotational constants (GHz): 2.397, 0.734, 0.564

17
C8H7NS
C 1.0860 1.7647 0.3531
H -0.8370 1.3570 -1.1925
H -3.2222 -2.1321 -2.1588
H -2.8034 0.4183 -2.6326
H 2.1710 1.0649 2.8087
C 2.3569 0.3830 1.9794
C -2.2372 -0.1748 -1.9319
C 1.2609 0.4792 0.9567
S -1.4049 -2.1409 -0.5428
C -1.1708 0.3329 -1.1523
H 2.4194 -0.6307 2.3672
N 0.9740 2.8206 -0.1129
C 0.4806 -0.5682 0.6204
H 0.6923 -1.4991 1.1347
C -2.4760 -1.5033 -1.7043
H 3.3178 0.6520 1.5423
C -0.6073 -0.6234 -0.3344

C/C(C#N)=C\c1cccs1, C8H7NS

Rotational constants (GHz): 3.036, 0.610, 0.516

17
C8H7NS
C 1.3240 -0.2827 -1.7117
H 1.5840 -0.2720 -2.7670
H 0.6186 -1.0910 -1.5301
N 1.4222 3.0669 -2.7622
C -2.0082 -0.8721 2.3667
C -0.1336 1.2455 -0.2911
C -0.9071 -1.6054 2.0194
H 0.8141 -1.3661 0.6675
H -0.5129 2.2520 -0.1634
C -0.1128 -0.9620 1.0395
C 1.0995 2.1709 -2.1010
C 0.7255 1.0347 -1.3106
H 2.2347 -0.4888 -1.1478
C -0.6223 0.2579 0.6502
H -0.6715 -2.5650 2.4519
H -2.7769 -1.1247 3.0769
S -2.0775 0.6019 1.5129